## Conformers (calculated, isolated molecules, atoms numbered as in the SMILES, hydrogens last, ±0.4 kJ/mol)

### O=C(N[C@@H]1CCC[C@H](OC(F)(F)F)CC1)c1cc(B(O)O)cnn1

conformer	shape	relative energy (kJ/mol)
1	O1-C2-N3-C4 -1°; C2-N3-C4-C5 -157°; C7-C8-O9-C10 125°; C8-O9-C10-F11 59°; O1-C2-C16-C17 -1°	0.00
2	O1-C2-N3-C4 1°; C2-N3-C4-C5 -158°; C7-C8-O9-C10 127°; C8-O9-C10-F11 -62°; O1-C2-C16-C17 0°	0.03
3	O1-C2-N3-C4 -1°; C2-N3-C4-C5 -77°; C7-C8-O9-C10 118°; C8-O9-C10-F11 -61°; O1-C2-C16-C17 -1°	1.20
4	O1-C2-N3-C4 -3°; C2-N3-C4-C5 -87°; C7-C8-O9-C10 123°; C8-O9-C10-F11 -62°; O1-C2-C16-C17 -3°	3.42
5	O1-C2-N3-C4 3°; C2-N3-C4-C5 -148°; C7-C8-O9-C10 132°; C8-O9-C10-F11 57°; O1-C2-C16-C17 1°	13.72

### O=C(NC1CCCC1)[C@@]12CCC[C@H]1SCN2

conformer	shape	relative energy (kJ/mol)
1	O1-C2-N3-C4 -1°; C2-N3-C4-C5 175°; O1-C2-C9-C10 -61°	0.00
2	O1-C2-N3-C4 0°; C2-N3-C4-C5 77°; O1-C2-C9-C10 -63°	2.49
3	O1-C2-N3-C4 -4°; C2-N3-C4-C5 -102°; O1-C2-C9-C10 -67°	3.29
4	O1-C2-N3-C4 1°; C2-N3-C4-C5 74°; O1-C2-C9-C10 35°	10.28